Calculated tautomeric equilibria (gas phase, 298.15 K, ±0.014 to 0.04 eV)

tautomer A	tautomer B	ΔH (A to B) (eV)	ΔG (A to B) (eV)
OCc1cccc2cc(S)c3ncsc3c12	OCc1cccc2c1-c1scnc1C(=S)C2	0.803	0.801
OCc1ccccc1Sc1cc[nH]n1	OCc1ccccc1Sc1ccn[nH]1	0.010	-0.001
OCc1n[nH]nc1S	OCc1n[nH][nH]c1=S	0.590	0.619
OCc1n[nH]nc1S	OCc1nn[nH]c1S	0.162	0.150
OCc1n[nH]nc1S	OCC1N=NN=C1S	0.963	0.964
OCc1n[nH]nc1S	OCC1NN=NC1=S	1.014	1.016
OCc1nc(NO)c[nH]1	OCc1ncc(NO)[nH]1	0.083	0.085
OCc1nc[nH]n1	OCc1ncn[nH]1	-0.020	-0.032
OCc1nc[nH]n1	OCc1nnc[nH]1	0.231	0.224
OCc1ncc2c(n1)CCC2Cc1cn[nH]n1	OCc1ncc2c(n1)CCC2Cc1c[nH]nn1	0.109	0.111
OCc1ncc2c(n1)CCC2Cc1cn[nH]n1	OCc1ncc2c(n1)CCC2Cc1cnn[nH]1	0.219	0.208
OCn1c(B(O)O)cnc1Cn1nnnc1CNc1cnccn1	OCn1c(B(O)O)cnc1Cn1nnnc1CN=c1cncc[nH]1	0.660	0.663
OCn1cncc1C=NO	O=NCc1cncn1CO	0.870	0.848
ON(c1cnncc1Cc1c[nH]cn1)C(F)F	ON(c1cnncc1Cc1cnc[nH]1)C(F)F	0.268	0.213
ON=C(Br)C1CCCS1	O=NC(Br)C1CCCS1	0.723	0.707
ON=C(Cl)C1CCC(Nc2nnn[nH]2)S1	O=NC(Cl)C1CCC(Nc2nn[nH]n2)S1	0.863	0.811
ON=C(Cl)C1CCC(Nc2nnn[nH]2)S1	ON=C(Cl)C1CCC(N=c2[nH]nn[nH]2)S1	0.373	0.371
ON=C(Cl)C1CCC(Nc2nnn[nH]2)S1	O=NC(Cl)C1CCC(N=c2[nH]nn[nH]2)S1	1.272	1.231
ON=C(Cl)C1CCC(Nc2nnn[nH]2)S1	O=NC(Cl)C1CCC(N=c2nn[nH][nH]2)S1	2.026	1.999
ON=C(Cl)c1ccoc1	O=NC(Cl)c1ccoc1	0.901	0.877